Distorted molecules, calculated positions (pm) and forces (nN, ±0.014). Atoms in the order of the SMILES, hydrogens last

**COP(=O)(OC)O[C@H]1C[C@H](C2CC2)CO1**

Energy above the relaxed shape: 48 zJ

atom,x (pm),y (pm),z (pm),Fx (nN),Fy (nN),Fz (nN)
C1,192.6,-289.9,260.2,0.012,-0.023,-0.027
O2,230.7,-161.1,209.9,-0.037,0.059,-0.003
P3,121.5,-47.7,212.0,-0.499,-0.577,-0.103
O4,50.2,-31.4,338.4,0.072,0.017,-0.111
O5,203.4,77.2,163.0,-0.673,-1.149,0.132
C6,285.3,133.3,262.8,2.174,6.787,-3.943
O7,31.7,-81.2,87.9,-0.018,-0.009,-0.034
C8,-107.5,-39.7,83.7,-0.046,-0.019,-0.052
C9,-119.1,83.0,-4.1,-0.007,-0.025,-0.007
C10,-113.2,20.3,-143.4,0.047,-0.013,-0.010
C11,-173.2,103.3,-253.0,-0.042,-0.010,0.008
C12,-88.3,203.5,-325.3,0.018,0.053,-0.004
C13,-132.3,77.9,-395.4,-0.045,0.006,-0.056
C14,-186.4,-112.2,-120.4,-0.016,0.029,0.026
O15,-179.4,-139.5,20.7,0.021,0.021,0.019
H16,153.8,-280.6,361.3,0.000,0.001,0.007
H17,117.3,-334.3,195.3,0.001,0.013,0.013
H18,282.2,-350.9,259.4,0.005,0.003,0.013
H19,320.3,235.5,212.4,-0.933,-3.216,1.891
H20,375.2,80.2,279.3,1.025,-1.571,0.546
H21,233.7,162.5,350.0,-1.097,-0.329,1.633
H22,-142.0,-29.6,186.2,-0.013,-0.003,0.022
H23,-216.5,129.3,12.8,0.007,0.002,0.004
H24,-40.8,155.8,15.0,0.008,0.007,-0.003
H25,-8.7,-0.3,-167.7,-0.023,0.006,0.007
H26,-276.9,130.7,-237.3,-0.004,0.004,0.004
H27,-133.7,296.7,-355.4,0.004,-0.008,0.009
H28,15.5,210.9,-296.1,0.007,-0.011,0.007
H29,-207.3,86.7,-472.6,0.033,-0.005,0.034
H30,-57.8,1.7,-412.7,0.015,-0.017,-0.002
H31,-141.7,-195.3,-174.7,-0.003,-0.012,-0.015
H32,-291.8,-104.4,-147.5,0.010,-0.011,-0.001

**COc1ccc([C@H](C)CC=O)cc1**

Energy above the relaxed shape: 99 zJ

atom,x (pm),y (pm),z (pm),Fx (nN),Fy (nN),Fz (nN)
C1,-217.6,-86.3,411.0,1.030,1.953,-3.426
O2,-146.7,-164.1,316.1,1.208,0.190,-1.929
C3,-99.8,-101.2,200.2,-1.067,-0.532,0.806
C4,-117.6,36.5,173.0,-2.897,-2.220,6.584
C5,-71.0,88.7,61.6,3.292,2.937,-5.752
C6,1.0,11.0,-33.8,-1.377,4.468,-0.146
C7,55.3,73.8,-161.6,0.201,-0.270,1.397
C8,-8.9,11.9,-284.1,-1.165,3.279,-1.236
C9,207.6,59.6,-166.1,0.784,-0.820,-1.458
C10,276.6,150.6,-267.6,-1.526,-0.900,0.560
O11,222.1,235.5,-333.4,-0.242,0.290,-0.030
C12,13.6,-119.3,-7.1,2.051,-5.906,-2.245
C13,-36.6,-182.0,104.8,-1.267,3.750,2.637
H14,-248.1,-153.3,484.4,-0.670,-1.438,2.215
H15,-154.6,-5.2,446.1,0.153,-0.016,0.797
H16,-302.5,-40.6,361.4,-0.655,0.065,0.200
H17,-169.9,99.6,248.6,0.820,-0.857,-1.279
H18,-78.2,197.1,43.7,-0.225,-0.916,0.077
H19,32.4,181.0,-158.0,0.008,-0.312,-0.173
H20,27.8,64.4,-373.5,0.128,-0.586,0.241
H21,-117.5,28.6,-286.3,0.395,-0.167,0.449
H22,7.8,-91.4,-292.8,0.623,-2.210,-0.072
H23,255.4,82.5,-71.0,-0.122,-0.006,0.399
H24,239.4,-46.4,-190.4,-0.555,1.619,0.381
H25,382.4,132.3,-278.9,1.375,-0.100,-0.068
H26,65.2,-188.8,-79.5,-0.721,1.592,1.071
H27,-20.1,-280.5,132.1,0.424,-2.885,-0.002